**Calculated isomers of C13H23NOSi (gas phase, 298.15 K, from a machine-learned potential, ±1.1 kJ/mol)**

isomer	relative enthalpy (kJ/mol)
C[Si](C)(C)[C@@H]1CC[C@@H](Oc2cc[nH]c2)CC1	0
C[Si](C)(C)[C@@H]1CC[C@H](Oc2cc[nH]c2)CC1	0